Calculated geometry and vibrations of COCNCN(C)C, C5H14N2O (gas phase, Å, at the energy minimum):

Frequencies (harmonic, cm-1): 52, 74, 99, 137, 213, 236, 248, 276, 316, 326, 388, 428, 470, 599, 781, 883, 969, 995, 1042, 1070, 1078, 1126, 1131, 1164, 1186, 1204, 1220, 1234, 1254, 1294, 1322, 1344, 1411, 1432, 1439, 1469, 1481, 1493, 1499, 1501, 1508, 1513, 1514, 1522, 1522, 1529, 2916, 2935, 2941, 2987, 2994, 3036, 3037, 3043, 3077, 3088, 3125, 3139, 3149, 3544
Zero-point energy: 5.456 eV
Entropy at 298.15 K (vibrations below 60 cm^-1 counted as 60): 411.0 J/(mol K)
Rotational constants (GHz): 5.335, 0.821, 0.750

22
C5H14N2O
C -0.352 -0.407 -0.200
H 0.485 -2.178 -2.897
H -1.741 -2.690 -2.174
H 0.870 1.916 3.269
H -1.243 -2.929 -0.490
H -2.498 -1.737 -0.892
H 1.073 -2.473 -1.247
H 1.489 2.328 0.380
N -0.569 -1.139 -1.428
H -0.091 1.401 -1.080
O -0.197 1.917 1.490
H -0.598 2.914 3.202
C 0.270 2.582 2.640
C -1.561 -2.178 -1.230
N 0.430 0.783 -0.473
C 0.886 1.466 0.683
H -1.331 -0.181 0.232
H 0.210 -1.001 0.543
H 0.879 3.452 2.377
C 0.668 -1.710 -1.931
H 1.512 0.790 1.276
H 1.408 -0.925 -2.051